Reaction thermochemistry (computed, gas phase, 298.15 K, ±0.7 kcal/mol)

reaction: ΔH (kcal/mol)
N#Cc1ccc(C(O)C=CC(=O)S)cc1 + C (methane) -> C=CC(=O)S + CC(O)c1ccc(C#N)cc1: 3.9
N#Cc1ccc(C(O)C=CC=O)cc1 -> N#Cc1ccc(C(=O)C=CC=O)cc1 + [H][H] (hydrogen): 14.7
NC(=O)C(=O)C=CC(O)CO + Br (hydrogen bromide) -> NC(=O)C(=O)C(Br)CC(O)CO: -14.0
NC(=O)C(=O)C=CC(O)c1ccc(Cl)cc1 -> NC(=O)C(=O)C=CC(=O)c1ccc(Cl)cc1 + [H][H] (hydrogen): 14.0
NC(=O)C(=O)C=CCO + CN (methylamine) -> CN=C(C=CCO)C(N)=O + O (water): -2.6
NC(=O)C(O)C=CC=O + C (methane) -> CC(O)C=CC=O + NC=O (formamide): 10.1
NC(=O)C=CC(O)c1ccco1 + BrBr (bromine) -> NC(=O)C(Br)C(Br)C(O)c1ccco1: -26.1
NC(O)C=CC(=O)[SiH3] + NO (hydroxylamine) -> NC(O)C=CC([SiH3])=NO + O (water): -17.5
NCC(=O)C=CC(O)c1ccc(F)cc1 + Br (hydrogen bromide) -> NCC(=O)CC(Br)C(O)c1ccc(F)cc1: -18.3
NCC(O)C=CC(=O)[N+](=O)[O-] + [H][H] (hydrogen) -> NCC(O)CCC(=O)[N+](=O)[O-]: -29.1
NCC(O)C=CC=O + ClCl (chlorine) -> NCC(O)(Cl)C=CC=O + Cl (hydrogen chloride): -35.2
Nc1ccc(C(=O)C=CC(O)C(F)(F)F)cc1 + Br (hydrogen bromide) -> Nc1ccc(C(=O)C(Br)CC(O)C(F)(F)F)cc1: -16.2